**Calculated bonds broken and formed (isolated molecules, 298.15 K, bond dissociation enthalpies in kJ/mol, ±1.9 kJ/mol)**

C#CC=CCC=C + water (O) → C=CCC=CO + acetylene (C#C); broken C-C in C#CC=CCC=C 581.4, O-H in water (O) 496.4; formed C-O in C=CCC=CO 460.2, C-H in acetylene (C#C) 557.2; ΔH 1077.8 - 1017.4 = 60.4 kJ/mol